## Calculated bonds broken and formed (gas phase, 298.15 K, bond dissociation enthalpies in kcal/mol, ±0.6 kcal/mol)

NC(=O)CC(=O)C=CC[N+](=O)[O-] + Br -> O=C(C=CC[N+](=O)[O-])CBr + NC=O; broken C-C in NC(=O)CC(=O)C=CC[N+](=O)[O-] 81.2, Br-H in Br 87.2; formed C-Br in O=C(C=CC[N+](=O)[O-])CBr 61.8, C-H in NC=O 93.8; ΔH 168.4 - 155.6 = 12.8 kcal/mol